**Electron affinities of radicals, calculated (gas phase, 298.15 K, ±0.016 eV)**

{"radical": "C=C(C)[NH]", "anion": "C=C(C)[NH-]", "electron_affinity_ev": 1.216}